## Computed isomers (isolated molecules, 298.15 K)

### C11H14F5NO5S (±0.014 eV)

isomer,relative enthalpy (eV)
CO[C@H](O)C[C@@H]1SCO[C@]2(C(F)F)C[C@@]([N+](=O)[O-])(C(F)(F)F)[C@H]12,0.000
CO[C@H](O)C[C@H]1SCO[C@@]2(C(F)F)C[C@]([N+](=O)[O-])(C(F)(F)F)[C@@H]12,0.022
CO[C@H](O)C[C@@H]1SCO[C@]2(C(F)F)C[C@]([N+](=O)[O-])(C(F)(F)F)[C@H]12,0.146
CO[C@H](O)C[C@H]1SCO[C@]2(C(F)F)C[C@]([N+](=O)[O-])(C(F)(F)F)[C@@H]12,0.636

### C6H10N2O3 (±0.009 eV)

isomer,relative enthalpy (eV)
COCCC(=O)/N=C/C(N)=O,0.000
COCCC(=O)/N=C\C(N)=O,0.070

### C9H12O3 (±0.02 eV)

isomer,relative enthalpy (eV)
O=C(O)CC(=O)/C=C/CC1CC1,0.000
C=CCCC(=O)C(=O)CC(C)=O,0.042
C=CCC(=O)/C=C/CC(=O)OC,0.194
C#CCCC(=O)C(=O)CCCO,1.216

### C10H13NOS (±0.01 eV)

isomer,relative enthalpy (eV)
Cc1ccc([C@H]2C[N@]2[S@@](C)=O)cc1,0.000
Cc1ccc([C@H]2C[N@]2[S@](C)=O)cc1,0.013
Cc1ccc([C@H]2C[N@@]2[S@@](C)=O)cc1,0.188
Cc1ccc([C@H]2C[N@@]2[S@](C)=O)cc1,0.263

### C10H18FNOS (±0.01 eV)

isomer,relative enthalpy (eV)
CC(=O)N[C@H]1CCC[C@@H](S)C[C@@]1(C)F,0.000
CC(=O)N[C@H]1CCC[C@H](S)C[C@@]1(C)F,0.025
CC(=O)N[C@H]1CCC[C@@H](S)C[C@]1(C)F,0.112
CC(=O)N[C@H]1CCC[C@H](S)C[C@]1(C)F,0.122

### C12H25NO2Si (±0.011 eV)

isomer,relative enthalpy (eV)
CCO[C@H]1C[C@H]2[C@@H](N)[C@@]2(OC)[C@@H]1[Si](C)(C)C,0.000
CCO[C@H]1C[C@H]2[C@H](N)[C@@]2(OC)[C@@H]1[Si](C)(C)C,0.004

### C8H12O3S2 (±0.01 eV)

isomer,relative enthalpy (eV)
C=C[C@H](S/C=C/S(C)(=O)=O)C(C)=O,0.000
C=C[C@H](S/C=C\S(C)(=O)=O)C(C)=O,0.024

### C16H25ClO (±0.012 eV)

isomer,relative enthalpy (eV)
C[C@H](Cl)[C@@H](O)Cc1ccc([C@@H](C)C(C)(C)C)cc1,0.000
C[C@@H](Cl)[C@H](O)Cc1ccc([C@@H](C)C(C)(C)C)cc1,0.001
C[C@H](Cl)[C@H](O)Cc1ccc([C@@H](C)C(C)(C)C)cc1,0.031
C[C@@H](Cl)[C@@H](O)Cc1ccc([C@@H](C)C(C)(C)C)cc1,0.032